Isomers (computed, gas phase, 298.15 K)

C5H11N3O (±0.4 kcal/mol)

isomer: ΔH relative to the lowest isomer listed (kcal/mol)
NCNC(=O)NC1CC1: 13.6
NC[C@H]1CC(=O)N(N)C1: 18.4
N[C@H]1CCN(N)C(=O)C1: 16.1
O/N=C/N1CCCNC1: 52.7
NCN1C[C@H](N)CC1=O: 0.0

C8H9NO2 (±0.2 kcal/mol)

CC(=O)CC(=O)/C=C\CC#N: 2.0
CC(=O)CC(=O)/C=C/CC#N: 0.0

C16H20BrN3O2S (±1 kcal/mol)

O=C(C[C@H]1CCC[C@H](Br)OC1)[C@]12CCC[C@H]1Sc1nncnc12: 13.7
COc1cc(SC)c(C[C@H]2CN[C@@](Br)(CO)C2)c2nccnc12: 0.0

C8H11FOS (±0.2 kcal/mol)

C[S@](=O)/C=C/C=C\C=C\CF: 1.4
C[S@](=O)/C=C/C=C\C=C/CF: 3.4
C[S@](=O)/C=C/C=C/C=C/CF: 0.0
C[S@](=O)/C=C/C=C/C=C\CF: 1.8